Acidities, computed (isolated molecules, 298.15 K, from a machine-learned potential, ±0.4 kcal/mol):

**SC1COCO1**

| ion formed | atom | deprotonation enthalpy (kcal/mol) |
| --- | --- | --- |
| [S-]C1COCO1 | S | 344.6 |

**C#CC1=NOCC1**

| ion formed | atom | deprotonation enthalpy (kcal/mol) |
| --- | --- | --- |
| [C-]#CC1=NOCC1 | C | 364.0 |

**C#CCC1=NOCC1**

| ion formed | atom | deprotonation enthalpy (kcal/mol) |
| --- | --- | --- |
| [C-]#CCC1=NOCC1 | C | 371.4 |

**CC(=O)C1=NOCC1**

| ion formed | atom | deprotonation enthalpy (kcal/mol) |
| --- | --- | --- |
| [CH2-]C(=O)C1=NOCC1 | C | 359.3 |